Computed effects of one substituent (gas phase, 298.15 K, ±0.6 kcal/mol)

**Bond dissociation enthalpy**

| substituent | molecule | product | bond dissociation enthalpy (kcal/mol) |
| --- | --- | --- | --- |
| trifluoromethyl | COCCC(C)C(F)(F)F | [CH2]COC + C[CH]C(F)(F)F | 91.2 |
| H | CCCCOC | [CH2]C + [CH2]COC | 89.4 |
| nitroamino | COCCC(C)N[N+](=O)[O-] | [CH2]COC + C[CH]N[N+](=O)[O-] | 87.0 |
| carbamoyl | COCCC(C)C(N)=O | [CH2]COC + C[CH]C(N)=O | 85.1 |
| acetoxy | COCCC(C)OC(C)=O | [CH2]COC + C[CH]OC(C)=O | 90.2 |
| nitro | COCCC(C)[N+](=O)[O-] | [CH2]COC + C[CH][N+](=O)[O-] | 88.5 |
| phenyl | COCCC(C)c1ccccc1 | [CH2]COC + C[CH]c1ccccc1 | 78.1 |
| carboxy | COCCC(C)C(=O)O | [CH2]COC + C[CH]C(=O)O | 83.2 |
| ethyl | CCC(C)CCOC | C[CH]CC + [CH2]COC | 87.8 |
| sulfooxy | COCCC(C)OS(=O)(=O)O | [CH2]COC + C[CH]OS(=O)(=O)O | 96.8 |
| isopropyl | COCCC(C)C(C)C | [CH2]COC + C[CH]C(C)C | 87.1 |
| chloro | COCCC(C)Cl | [CH2]COC + C[CH]Cl | 89.7 |
| dimethylamino | COCCC(C)N(C)C | [CH2]COC + C[CH]N(C)C | 81.5 |
| fluoro | COCCC(C)F | [CH2]COC + C[CH]F | 92.5 |
| hydroxymethyl | COCCC(C)CO | [CH2]COC + C[CH]CO | 90.8 |
| acetyl | COCCC(C)C(C)=O | [CH2]COC + C[CH]C(C)=O | 81.4 |
| amino | COCCC(C)N | [CH2]COC + C[CH]N | 83.5 |
| aminomethyl | COCCC(C)CN | [CH2]COC + C[CH]CN | 88.8 |
| benzyl | COCCC(C)Cc1ccccc1 | [CH2]COC + C[CH]Cc1ccccc1 | 89.1 |
| methyl | COCCC(C)C | [CH2]COC + C[CH]C | 88.2 |

| substituent | molecule | product | bond dissociation enthalpy (kcal/mol) |
| --- | --- | --- | --- |
| acetyl | CC(=O)c1cccc(C(=O)CC(C)(C)C)c1 | CC(=O)c1cccc(C(=O)[CH]C(C)(C)C)c1 + [H] | 92.2 |
| isopropyl | CC(C)c1cccc(C(=O)CC(C)(C)C)c1 | CC(C)c1cccc(C(=O)[CH]C(C)(C)C)c1 + [H] | 92.4 |
| ethyl | CCc1cccc(C(=O)CC(C)(C)C)c1 | CCc1cccc(C(=O)[CH]C(C)(C)C)c1 + [H] | 92.5 |
| acetoxy | CC(=O)Oc1cccc(C(=O)CC(C)(C)C)c1 | CC(=O)Oc1cccc(C(=O)[CH]C(C)(C)C)c1 + [H] | 92.1 |
| chloro | CC(C)(C)CC(=O)c1cccc(Cl)c1 | CC(C)(C)[CH]C(=O)c1cccc(Cl)c1 + [H] | 92.2 |
| fluoro | CC(C)(C)CC(=O)c1cccc(F)c1 | CC(C)(C)[CH]C(=O)c1cccc(F)c1 + [H] | 92.3 |
| vinyl | C=Cc1cccc(C(=O)CC(C)(C)C)c1 | C=Cc1cccc(C(=O)[CH]C(C)(C)C)c1 + [H] | 92.3 |
| carboxy | CC(C)(C)CC(=O)c1cccc(C(=O)O)c1 | CC(C)(C)[CH]C(=O)c1cccc(C(=O)O)c1 + [H] | 92.2 |
| dimethylamino | CN(C)c1cccc(C(=O)CC(C)(C)C)c1 | CN(C)c1cccc(C(=O)[CH]C(C)(C)C)c1 + [H] | 92.3 |
| ethynyl | C#Cc1cccc(C(=O)CC(C)(C)C)c1 | C#Cc1cccc(C(=O)[CH]C(C)(C)C)c1 + [H] | 92.3 |
| hydroxymethyl | CC(C)(C)CC(=O)c1cccc(CO)c1 | CC(C)(C)[CH]C(=O)c1cccc(CO)c1 + [H] | 92.3 |
| bromo | CC(C)(C)CC(=O)c1cccc(Br)c1 | CC(C)(C)[CH]C(=O)c1cccc(Br)c1 + [H] | 92.2 |
| methylsulfonyl | CC(C)(C)CC(=O)c1cccc(S(C)(=O)=O)c1 | CC(C)(C)[CH]C(=O)c1cccc(S(C)(=O)=O)c1 + [H] | 91.9 |
| carbamoyl | CC(C)(C)CC(=O)c1cccc(C(N)=O)c1 | CC(C)(C)[CH]C(=O)c1cccc(C(N)=O)c1 + [H] | 92.3 |
| formyl | CC(C)(C)CC(=O)c1cccc(C=O)c1 | CC(C)(C)[CH]C(=O)c1cccc(C=O)c1 + [H] | 92.2 |
| H | CC(C)(C)CC(=O)c1ccccc1 | CC(C)(C)[CH]C(=O)c1ccccc1 + [H] | 92.4 |
| aminomethyl | CC(C)(C)CC(=O)c1cccc(CN)c1 | CC(C)(C)[CH]C(=O)c1cccc(CN)c1 + [H] | 92.3 |
| cyclopropyl | CC(C)(C)CC(=O)c1cccc(C2CC2)c1 | CC(C)(C)[CH]C(=O)c1cccc(C2CC2)c1 + [H] | 92.4 |
| methyl | Cc1cccc(C(=O)CC(C)(C)C)c1 | Cc1cccc(C(=O)[CH]C(C)(C)C)c1 + [H] | 92.5 |
| methylthio | CSc1cccc(C(=O)CC(C)(C)C)c1 | CSc1cccc(C(=O)[CH]C(C)(C)C)c1 + [H] | 92.4 |

**Deprotonation enthalpy**

| substituent | molecule | product | deprotonation enthalpy (kcal/mol) |
| --- | --- | --- | --- |
| chloro | O=C(Cl)Cc1ccc(C(F)(F)F)cc1 | O=C(Cl)[CH-]c1ccc(C(F)(F)F)cc1 | 326.9 |
| methylsulfonyl | CS(=O)(=O)C(=O)Cc1ccc(C(F)(F)F)cc1 | CS(=O)(=O)C(=O)[CH-]c1ccc(C(F)(F)F)cc1 | 319.8 |
| hydroxymethyl | O=C(CO)Cc1ccc(C(F)(F)F)cc1 | O=C([CH-]c1ccc(C(F)(F)F)cc1)CO | 332.3 |
| carboxymethyl | O=C(O)CC(=O)Cc1ccc(C(F)(F)F)cc1 | O=C(O)CC(=O)[CH-]c1ccc(C(F)(F)F)cc1 | 320.7 |
| H | O=CCc1ccc(C(F)(F)F)cc1 | O=C[CH-]c1ccc(C(F)(F)F)cc1 | 337.0 |
| propynyl | CC#CC(=O)Cc1ccc(C(F)(F)F)cc1 | CC#CC(=O)[CH-]c1ccc(C(F)(F)F)cc1 | 336.3 |
| acetoxy | CC(=O)OC(=O)Cc1ccc(C(F)(F)F)cc1 | CC(=O)OC(=O)[CH-]c1ccc(C(F)(F)F)cc1 | 333.2 |
| hydroxy | O=C(O)Cc1ccc(C(F)(F)F)cc1 | O=C(O)[CH-]c1ccc(C(F)(F)F)cc1 | 339.8 |
| 2-thienyl | O=C(Cc1ccc(C(F)(F)F)cc1)c1cccs1 | O=C([CH-]c1ccc(C(F)(F)F)cc1)c1cccs1 | 335.1 |